Effects of one substituent (computed, gas phase, 298.15 K, from a machine-learned potential, ±0.02 eV):

Bond dissociation enthalpy

substituent: molecule | product | bond dissociation enthalpy (eV)
ethynyl: C#CN1CCC(N(C)C)CC1=O | C#CN1CCC(N(C)C)[CH]C1=O + [H] | 4.103
amino: CN(C)C1CCN(N)C(=O)C1 | CN(C)C1[CH]C(=O)N(N)CC1 + [H] | 4.082
formyl: CN(C)C1CCN(C=O)C(=O)C1 | CN(C)C1[CH]C(=O)N(C=O)CC1 + [H] | 4.028
mercapto: CN(C)C1CCN(S)C(=O)C1 | CN(C)C1[CH]C(=O)N(S)CC1 + [H] | 4.103
methoxy: CON1CCC(N(C)C)CC1=O | CON1CCC(N(C)C)[CH]C1=O + [H] | 4.100
methylthio: CSN1CCC(N(C)C)CC1=O | CSN1CCC(N(C)C)[CH]C1=O + [H] | 4.088
carboxy: CN(C)C1CCN(C(=O)O)C(=O)C1 | CN(C)C1[CH]C(=O)N(C(=O)O)CC1 + [H] | 4.022
benzyl: CN(C)C1CCN(Cc2ccccc2)C(=O)C1 | CN(C)C1[CH]C(=O)N(Cc2ccccc2)CC1 + [H] | 4.090
fluoro: CN(C)C1CCN(F)C(=O)C1 | CN(C)C1[CH]C(=O)N(F)CC1 + [H] | 4.103
dimethylamino: CN(C)C1CCN(N(C)C)C(=O)C1 | CN(C)C1[CH]C(=O)N(N(C)C)CC1 + [H] | 4.084
methylsulfonyl: CN(C)C1CCN(S(C)(=O)=O)C(=O)C1 | CN(C)C1[CH]C(=O)N(S(C)(=O)=O)CC1 + [H] | 4.032
hydroxy: CN(C)C1CCN(O)C(=O)C1 | CN(C)C1[CH]C(=O)N(O)CC1 + [H] | 4.096
trifluoromethyl: CN(C)C1CCN(C(F)(F)F)C(=O)C1 | CN(C)C1[CH]C(=O)N(C(F)(F)F)CC1 + [H] | 4.052
methyl: CN1CCC(N(C)C)CC1=O | CN1CCC(N(C)C)[CH]C1=O + [H] | 4.098
cyclopropyl: CN(C)C1CCN(C2CC2)C(=O)C1 | CN(C)C1[CH]C(=O)N(C2CC2)CC1 + [H] | 4.132
bromo: CN(C)C1CCN(Br)C(=O)C1 | CN(C)C1[CH]C(=O)N(Br)CC1 + [H] | 4.082
vinyl: C=CN1CCC(N(C)C)CC1=O | C=CN1CCC(N(C)C)[CH]C1=O + [H] | 4.055
carbamoyl: CN(C)C1CCN(C(N)=O)C(=O)C1 | CN(C)C1[CH]C(=O)N(C(N)=O)CC1 + [H] | 4.071
acetoxy: CC(=O)ON1CCC(N(C)C)CC1=O | CC(=O)ON1CCC(N(C)C)[CH]C1=O + [H] | 4.146
hydroxymethyl: CN(C)C1CCN(CO)C(=O)C1 | CN(C)C1[CH]C(=O)N(CO)CC1 + [H] | 4.086
ethyl: CCN1CCC(N(C)C)CC1=O | CCN1CCC(N(C)C)[CH]C1=O + [H] | 4.092
H: CN(C)C1CCNC(=O)C1 | CN(C)C1[CH]C(=O)NCC1 + [H] | 4.106
aminomethyl: CN(C)C1CCN(CN)C(=O)C1 | CN(C)C1[CH]C(=O)N(CN)CC1 + [H] | 4.087
phenyl: CN(C)C1CCN(c2ccccc2)C(=O)C1 | CN(C)C1[CH]C(=O)N(c2ccccc2)CC1 + [H] | 4.089
nitro: CN(C)C1CCN([N+](=O)[O-])C(=O)C1 | CN(C)C1[CH]C(=O)N([N+](=O)[O-])CC1 + [H] | 4.128
methoxycarbonyl: COC(=O)N1CCC(N(C)C)CC1=O | COC(=O)N1CCC(N(C)C)[CH]C1=O + [H] | 4.022
tert-butyl: CN(C)C1CCN(C(C)(C)C)C(=O)C1 | CN(C)C1[CH]C(=O)N(C(C)(C)C)CC1 + [H] | 4.064
isopropyl: CC(C)N1CCC(N(C)C)CC1=O | CC(C)N1CCC(N(C)C)[CH]C1=O + [H] | 4.188
chloro: CN(C)C1CCN(Cl)C(=O)C1 | CN(C)C1[CH]C(=O)N(Cl)CC1 + [H] | 4.121
cyano: CN(C)C1CCN(C#N)C(=O)C1 | CN(C)C1[CH]C(=O)N(C#N)CC1 + [H] | 4.091
acetyl: CC(=O)N1CCC(N(C)C)CC1=O | CC(=O)N1CCC(N(C)C)[CH]C1=O + [H] | 4.047
acetamido: CC(=O)NN1CCC(N(C)C)CC1=O | CC(=O)NN1CCC(N(C)C)[CH]C1=O + [H] | 4.072

substituent: molecule | product | bond dissociation enthalpy (eV)
isopropenyl: C=C(C)COC(=N)CC(C)C | [CH2]C(=C)C + CC(C)CC(=N)[O] | 2.906
vinyl: C=CCOC(=N)CC(C)C | [CH2]C=C + CC(C)CC(=N)[O] | 2.827
H: COC(=N)CC(C)C | [CH3] + CC(C)CC(=N)[O] | 3.407
propargyl: C#CCCOC(=N)CC(C)C | C#CC[CH2] + CC(C)CC(=N)[O] | 3.521
4-methylphenyl: Cc1ccc(COC(=N)CC(C)C)cc1 | [CH2]c1ccc(C)cc1 + CC(C)CC(=N)[O] | 2.952
4-nitrophenyl: CC(C)CC(=N)OCc1ccc([N+](=O)[O-])cc1 | CC(C)CC(=N)[O] + [CH2]c1ccc([N+](=O)[O-])cc1 | 2.880
methyl: CCOC(=N)CC(C)C | [CH2]C + CC(C)CC(=N)[O] | 3.495

Hydrolysis of the C(=O)-O bond with O

substituent: molecule | product | reaction enthalpy (eV)
H: CC(=O)OC(C)CCc1ccccc1 | CC(=O)O + CC(O)CCc1ccccc1 | 0.187
ethyl: CCCC(=O)OC(C)CCc1ccccc1 | CC(O)CCc1ccccc1 + CCCC(=O)O | 0.188
dimethylphosphino: CC(CCc1ccccc1)OC(=O)CP(C)C | CC(O)CCc1ccccc1 + CP(C)CC(=O)O | 0.232
bromo: CC(CCc1ccccc1)OC(=O)CBr | CC(O)CCc1ccccc1 + O=C(O)CBr | 0.289
2-oxopropyl: CC(=O)CCC(=O)OC(C)CCc1ccccc1 | CC(=O)CCC(=O)O + CC(O)CCc1ccccc1 | 0.220
2-hydroxyethyl: CC(CCc1ccccc1)OC(=O)CCCO | CC(O)CCc1ccccc1 + O=C(O)CCCO | 0.251
methoxy: COCC(=O)OC(C)CCc1ccccc1 | CC(O)CCc1ccccc1 + COCC(=O)O | 0.224
difluoromethyl: CC(CCc1ccccc1)OC(=O)CC(F)F | CC(O)CCc1ccccc1 + O=C(O)CC(F)F | 0.224